Isomers (calculated, isolated molecules, 298.15 K, machine-learned potential, ±1.2 kJ/mol)

**C16H23BrOS**

isomer	relative enthalpy (kJ/mol)
CC[C@@H]1SCC[C@@H](C)[C@H]1OCc1cccc(Br)c1C	3
CC[C@@H]1SCC[C@H](C)[C@H]1OCc1cccc(Br)c1C	0
CC[C@@H]1SCC[C@@H](C)[C@@H]1OCc1cccc(Br)c1C	2

**C7H8O**

isomer	relative enthalpy (kJ/mol)
C=CCC1=C[C@@H]1C=O	323
c1cc2c(o1)CCC2	99
C=C/C=C/C=C/C=O	163
CC#CC=C=CCO	342
Cc1ccc(O)cc1	0

**C14H16N4O2**

isomer	relative enthalpy (kJ/mol)
O[C@@H]1CCc2ncncc2C[C@@H]1OCc1cncnc1	0
O[C@@H]1CCc2ncncc2C[C@H]1OCc1cncnc1	0

**C11H14BrClS2**

isomer	relative enthalpy (kJ/mol)
CC(C)(C)[C@@]1(Br)c2ccsc2[C@H](S)[C@H]1Cl	8
CC(C)(C)[C@@]1(Br)c2ccsc2[C@@H](S)[C@@H]1Cl	0
CC(C)(C)[C@@]1(Br)c2ccsc2[C@@H](S)[C@H]1Cl	15
CC(C)(C)[C@@]1(Br)c2ccsc2[C@H](S)[C@@H]1Cl	8